A distorted molecule: calculated forces (eV/Å, ±0.009) and positions (Å); atoms in the order of the SMILES, hydrogens last

CS(=O)(=O)C/N=C\c1ccc(Cl)cc1

Energy above the relaxed shape: 5.434 eV

{"atoms": ["C", "S", "O", "O", "C", "N", "C", "C", "C", "C", "C", "Cl", "C", "C", "H", "H", "H", "H", "H", "H", "H", "H", "H", "H"],
 "forces": [[-1.93, 3.698, -1.2], [-7.603, -7.349, -2.633], [2.712, 2.916, 4.228], [3.319, 3.351, -0.628], [2.752, -2.115, -0.577], [-3.446, 1.344, -2.517], [6.745, -10.572, 10.973], [-7.593, 7.488, -5.381], [3.154, 0.769, -5.975], [-0.857, 1.162, 2.427], [-1.121, 0.959, -2.875], [0.823, -0.497, 0.389], [9.331, -3.419, -3.244], [1.525, -3.066, 3.674], [1.315, -1.739, -1.012], [-0.31, -1.037, 0.03], [1.382, 0.237, 1.997], [0.277, 0.467, 0.771], [-1.242, 1.497, -0.801], [0.643, 2.642, -1.916], [-1.677, 0.147, 1.801], [-1.118, -1.109, 2.145], [-7.604, 3.401, 2.462], [0.524, 0.823, -2.138]],
 "positions": [[3.463, -1.935, 0.93], [2.771, -0.483, -0.056], [1.986, -1.23, -1.263], [3.682, 0.487, -0.397], [1.371, 0.199, 1.109], [0.536, -0.891, 1.47], [-0.726, -0.823, 0.906], [-1.372, -0.012, 0.188], [-0.909, 0.356, -1.021], [-1.599, 1.144, -2.039], [-2.804, 1.664, -1.49], [-3.826, 2.74, -2.527], [-3.47, 1.345, -0.286], [-2.73, 0.533, 0.5], [4.11, -2.216, 0.176], [2.571, -2.409, 1.252], [3.886, -1.296, 1.629], [1.963, 0.513, 1.937], [1.101, 0.986, 0.483], [-1.261, -1.792, 1.482], [0.097, 0.001, -1.51], [-1.124, 1.54, -3.029], [-4.258, 1.667, 0.074], [-3.115, 0.183, 1.552]]}